Computed electron affinities of radicals (isolated molecules, 298.15 K, ±0.5 kcal/mol):

| radical | anion | electron affinity (kcal/mol) |
| --- | --- | --- |
| CC(C)(C([NH])=O)c1ccccc1 | CC(C)(C([NH-])=O)c1ccccc1 | 69.0 |
| CC#C[C]1CNC1=O | CC#C[C-]1CNC1=O | 40.9 |
| CC#CC1C[N]C1=O | CC#CC1C[N-]C1=O | 67.2 |